**Conformers, calculated (gas phase, atoms numbered as in the SMILES, hydrogens last, from a machine-learned potential, ±0.4 kJ/mol)**

**c1ccc(C[C@@H]2CC[C@H]2Cc2ccccc2)cc1**

conformer	shape	ΔE (kJ/mol)
1	C3-C4-C5-C6 -90°; C4-C5-C6-C7 179°; C8-C9-C10-C11 60°; C9-C10-C11-C12 92°	0.0
2	C3-C4-C5-C6 78°; C4-C5-C6-C7 165°; C8-C9-C10-C11 -70°; C9-C10-C11-C12 93°	1.7
3	C3-C4-C5-C6 74°; C4-C5-C6-C7 166°; C8-C9-C10-C11 -69°; C9-C10-C11-C12 97°	1.9
4	C3-C4-C5-C6 68°; C4-C5-C6-C7 168°; C8-C9-C10-C11 168°; C9-C10-C11-C12 70°	2.5
5	C3-C4-C5-C6 94°; C4-C5-C6-C7 -70°; C8-C9-C10-C11 -70°; C9-C10-C11-C12 -84°	6.1

**CC(=O)N[C@@H](F)CC(C)C**

conformer	shape	ΔE (kJ/mol)
1	C1-C2-N4-C5 -178°; C2-N4-C5-F6 99°; N4-C5-C7-C8 61°; C5-C7-C8-C9 57°	0.0
2	C1-C2-N4-C5 13°; C2-N4-C5-F6 73°; N4-C5-C7-C8 -176°; C5-C7-C8-C9 176°	2.4
3	C1-C2-N4-C5 14°; C2-N4-C5-F6 74°; N4-C5-C7-C8 63°; C5-C7-C8-C9 59°	2.7
4	C1-C2-N4-C5 -173°; C2-N4-C5-F6 96°; N4-C5-C7-C8 84°; C5-C7-C8-C9 176°	5.4
5	C1-C2-N4-C5 12°; C2-N4-C5-F6 74°; N4-C5-C7-C8 80°; C5-C7-C8-C9 -66°	8.1

**CC(=O)NC(=O)/C=C/[C@@H](O)CF**

conformer	shape	ΔE (kJ/mol)
1	C1-C2-N4-C5 1°; C2-N4-C5-O6 -1°; N4-C5-C7-C8 -178°; C7-C8-C9-O10 -1°; C8-C9-O10-H20 175°	0.0
2	C1-C2-N4-C5 0°; C2-N4-C5-O6 0°; N4-C5-C7-C8 -180°; C7-C8-C9-O10 4°; C8-C9-O10-H20 76°	5.0
3	C1-C2-N4-C5 -3°; C2-N4-C5-O6 -5°; N4-C5-C7-C8 -29°; C7-C8-C9-O10 -7°; C8-C9-O10-H20 173°	9.7
4	C1-C2-N4-C5 -1°; C2-N4-C5-O6 1°; N4-C5-C7-C8 176°; C7-C8-C9-O10 -6°; C8-C9-O10-H20 -72°	10.8
5	C1-C2-N4-C5 4°; C2-N4-C5-O6 5°; N4-C5-C7-C8 28°; C7-C8-C9-O10 123°; C8-C9-O10-H20 77°	14.9

**CC(=O)NC(=O)/C=C\[C@@H](O)CF**

conformer	shape	ΔE (kJ/mol)
1	C1-C2-N4-C5 -1°; C2-N4-C5-O6 0°; N4-C5-C7-C8 163°; C7-C8-C9-O10 68°; C8-C9-O10-H20 -71°; hydrogen bond O10-H···O6 1.92 Å	0.0
2	C1-C2-N4-C5 1°; C2-N4-C5-O6 1°; N4-C5-C7-C8 -168°; C7-C8-C9-O10 158°; C8-C9-O10-H20 173°	0.7
3	C1-C2-N4-C5 1°; C2-N4-C5-O6 0°; N4-C5-C7-C8 -169°; C7-C8-C9-O10 153°; C8-C9-O10-H20 77°	3.5
4	C1-C2-N4-C5 0°; C2-N4-C5-O6 1°; N4-C5-C7-C8 177°; C7-C8-C9-O10 -41°; C8-C9-O10-H20 57°; hydrogen bond O10-H···O6 1.78 Å	4.1
5	C1-C2-N4-C5 -3°; C2-N4-C5-O6 0°; N4-C5-C7-C8 161°; C7-C8-C9-O10 74°; C8-C9-O10-H20 -73°; hydrogen bond O10-H···O6 2.01 Å	7.1

**C[C@@H]([C@H](C)C(F)(F)c1nc(CN)nc(P(C)C)n1)[N+](=O)[O-]**

conformer	shape	ΔE (kJ/mol)
1	C1-C2-C3-C4 -44°; C2-C3-C5-F6 178°; C3-C5-C8-N9 88°; N9-C10-C11-N12 -111°; C10-C11-N12-H32 -58°	0.0
2	C1-C2-C3-C4 -43°; C2-C3-C5-F6 177°; C3-C5-C8-N9 87°; N9-C10-C11-N12 -8°; C10-C11-N12-H32 55°	1.3
3	C1-C2-C3-C4 -35°; C2-C3-C5-F6 -176°; C3-C5-C8-N9 -52°; N9-C10-C11-N12 17°; C10-C11-N12-H32 59°	1.7
4	C1-C2-C3-C4 42°; C2-C3-C5-F6 -177°; C3-C5-C8-N9 122°; N9-C10-C11-N12 20°; C10-C11-N12-H32 66°	5.3
5	C1-C2-C3-C4 51°; C2-C3-C5-F6 -173°; C3-C5-C8-N9 119°; N9-C10-C11-N12 25°; C10-C11-N12-H32 67°	5.5